**Calculated vibrations (isolated molecules, harmonic)**

NS(=O)(=O)[C@@]1([C@@H](O)/C=N\O)COC[C@H]1S, C6H12N2O5S2:

Frequencies (harmonic, cm-1): 33, 52, 96, 119, 149, 175, 190, 201, 218, 233, 270, 273, 304, 309, 333, 354, 389, 401, 416, 445, 468, 500, 523, 540, 559, 572, 638, 642, 701, 758, 839, 869, 895, 910, 915, 946, 973, 1002, 1057, 1076, 1088, 1101, 1112, 1126, 1135, 1167, 1187, 1250, 1274, 1287, 1298, 1323, 1356, 1362, 1366, 1377, 1385, 1409, 1454, 1510, 1525, 1562, 1713, 2696, 3014, 3041, 3082, 3128, 3144, 3149, 3195, 3507, 3638, 3731, 3837
Zero-point energy: 537.5 kJ/mol
Entropy at 298.15 K (vibrations below 60 cm^-1 counted as 60): 512.2 J/(mol K)
Rotational constants (GHz): 0.605, 0.484, 0.424

O=C(Nc1ccccc1)NC(F)F, C8H8F2N2O:

Frequencies (harmonic, cm-1): 28, 32, 57, 74, 99, 193, 261, 340, 381, 411, 428, 469, 483, 521, 543, 602, 623, 660, 675, 713, 760, 778, 854, 882, 933, 990, 1008, 1018, 1037, 1051, 1084, 1101, 1115, 1175, 1197, 1218, 1255, 1311, 1324, 1357, 1390, 1427, 1447, 1507, 1541, 1560, 1637, 1654, 1778, 3185, 3187, 3191, 3199, 3206, 3215, 3613, 3634
Zero-point energy: 415.2 kJ/mol
Entropy at 298.15 K (vibrations below 60 cm^-1 counted as 60): 453.1 J/(mol K)
Rotational constants (GHz): 1.443, 0.430, 0.377

CO[C@@H]1CCCCC[C@]1(OC(F)(F)F)S(N)(=O)=O, C9H16F3NO4S:

Frequencies (harmonic, cm-1): 51, 56, 70, 78, 96, 115, 142, 156, 166, 206, 219, 241, 247, 259, 268, 288, 308, 331, 351, 381, 399, 450, 457, 472, 493, 515, 522, 555, 576, 626, 632, 674, 708, 753, 769, 802, 853, 880, 903, 919, 939, 972, 1009, 1044, 1060, 1072, 1086, 1132, 1139, 1150, 1155, 1179, 1186, 1195, 1200, 1221, 1235, 1242, 1253, 1264, 1295, 1315, 1338, 1352, 1380, 1387, 1397, 1399, 1415, 1420, 1425, 1485, 1492, 1494, 1496, 1506, 1514, 1517, 1521, 1609, 3013, 3017, 3022, 3036, 3060, 3061, 3070, 3073, 3079, 3086, 3122, 3127, 3134, 3144, 3508, 3621
Zero-point energy: 709.7 kJ/mol
Entropy at 298.15 K (vibrations below 60 cm^-1 counted as 60): 565.2 J/(mol K)
Rotational constants (GHz): 0.445, 0.361, 0.336

C=Cc1csc(SC)n1, C6H7NS2:

Frequencies (harmonic, cm-1): 57, 106, 126, 152, 193, 230, 266, 313, 425, 463, 520, 591, 596, 710, 714, 739, 775, 865, 940, 949, 985, 994, 1010, 1050, 1068, 1153, 1320, 1355, 1360, 1428, 1463, 1474, 1489, 1539, 1681, 3063, 3159, 3164, 3168, 3176, 3255, 3257
Zero-point energy: 307.1 kJ/mol
Entropy at 298.15 K (vibrations below 60 cm^-1 counted as 60): 405.8 J/(mol K)
Rotational constants (GHz): 1.770, 0.933, 0.613

CC(=O)O[C@@H]1CC(=O)N(C)C1, C7H11NO3:

Frequencies (harmonic, cm-1): 50, 57, 83, 95, 133, 147, 187, 210, 299, 312, 382, 444, 510, 573, 610, 642, 662, 723, 820, 866, 906, 946, 997, 1017, 1036, 1074, 1076, 1101, 1141, 1161, 1197, 1243, 1282, 1286, 1311, 1336, 1352, 1392, 1416, 1444, 1461, 1470, 1481, 1488, 1505, 1516, 1542, 1776, 1796, 3016, 3027, 3067, 3076, 3090, 3102, 3132, 3142, 3151, 3151, 3183
Zero-point energy: 476.6 kJ/mol
Entropy at 298.15 K (vibrations below 60 cm^-1 counted as 60): 444.7 J/(mol K)
Rotational constants (GHz): 2.194, 0.657, 0.608